## Bond lengths and angles (calculated, isolated molecules, atoms numbered as in the SMILES, hydrogens last)

### CO[C@]1(C=O)S[C@H]1/C=C/Cc1cccc2ccccc12

{"bond": "C1-O2", "length_angstrom": 1.427}
{"bond": "O2-C3", "length_angstrom": 1.361}
{"bond": "C3-C4", "length_angstrom": 1.502}
{"bond": "C4=O5", "length_angstrom": 1.206}
{"bond": "C3-S6", "length_angstrom": 1.850}
{"bond": "S6-C7", "length_angstrom": 1.810}
{"bond": "C7-C8", "length_angstrom": 1.487}
{"bond": "C8=C9", "length_angstrom": 1.331}
{"bond": "C9-C10", "length_angstrom": 1.502}
{"bond": "C10-C11", "length_angstrom": 1.510}
{"bond": "C11:C12", "length_angstrom": 1.374}
{"bond": "C12:C13", "length_angstrom": 1.412}
{"bond": "C13:C14", "length_angstrom": 1.368}
{"bond": "C14:C15", "length_angstrom": 1.417}
{"bond": "C15:C16", "length_angstrom": 1.417}
{"bond": "C16:C17", "length_angstrom": 1.370}
{"bond": "C17:C18", "length_angstrom": 1.411}
{"bond": "C18:C19", "length_angstrom": 1.372}
{"bond": "C19:C20", "length_angstrom": 1.419}
{"bond": "C7-C3", "length_angstrom": 1.490}
{"bond": "C20:C11", "length_angstrom": 1.429}
{"bond": "C20:C15", "length_angstrom": 1.421}
{"bond": "C1-H21", "length_angstrom": 1.085}
{"bond": "C1-H22", "length_angstrom": 1.092}
{"bond": "C1-H23", "length_angstrom": 1.087}
{"bond": "C4-H24", "length_angstrom": 1.099}
{"bond": "C7-H25", "length_angstrom": 1.085}
{"bond": "C8-H26", "length_angstrom": 1.087}
{"bond": "C9-H27", "length_angstrom": 1.085}
{"bond": "C10-H28", "length_angstrom": 1.092}
{"bond": "C10-H29", "length_angstrom": 1.092}
{"bond": "C12-H30", "length_angstrom": 1.083}
{"bond": "C13-H31", "length_angstrom": 1.081}
{"bond": "C14-H32", "length_angstrom": 1.082}
{"bond": "C16-H33", "length_angstrom": 1.082}
{"bond": "C17-H34", "length_angstrom": 1.081}
{"bond": "C18-H35", "length_angstrom": 1.081}
{"bond": "C19-H36", "length_angstrom": 1.080}

{"angle": "C1-O2-C3", "value_degrees": 114.4}
{"angle": "O2-C3-C4", "value_degrees": 118.0}
{"angle": "O2-C3-S6", "value_degrees": 118.7}
{"angle": "O2-C3-C7", "value_degrees": 115.4}
{"angle": "C4-C3-S6", "value_degrees": 111.1}
{"angle": "C4-C3-C7", "value_degrees": 118.1}
{"angle": "S6-C3-C7", "value_degrees": 64.6}
{"angle": "C3-C4-O5", "value_degrees": 122.8}
{"angle": "C3-S6-C7", "value_degrees": 48.0}
{"angle": "S6-C7-C8", "value_degrees": 120.6}
{"angle": "S6-C7-C3", "value_degrees": 67.4}
{"angle": "C8-C7-C3", "value_degrees": 122.0}
{"angle": "C7-C8-C9", "value_degrees": 125.5}
{"angle": "C8-C9-C10", "value_degrees": 124.4}

### O=C1[C@@H](Cl)CC[C@H]1c1ccncc1

{"bond": "O1=C2", "length_angstrom": 1.200}
{"bond": "C2-C3", "length_angstrom": 1.533}
{"bond": "C3-Cl4", "length_angstrom": 1.794}
{"bond": "C3-C5", "length_angstrom": 1.517}
{"bond": "C5-C6", "length_angstrom": 1.533}
{"bond": "C6-C7", "length_angstrom": 1.535}
{"bond": "C7-C8", "length_angstrom": 1.500}
{"bond": "C8:C9", "length_angstrom": 1.389}
{"bond": "C9:C10", "length_angstrom": 1.391}
{"bond": "C10:N11", "length_angstrom": 1.333}
{"bond": "N11:C12", "length_angstrom": 1.337}
{"bond": "C12:C13", "length_angstrom": 1.388}
{"bond": "C7-C2", "length_angstrom": 1.534}
{"bond": "C13:C8", "length_angstrom": 1.393}
{"bond": "C3-H14", "length_angstrom": 1.084}
{"bond": "C5-H15", "length_angstrom": 1.087}
{"bond": "C5-H16", "length_angstrom": 1.093}
{"bond": "C6-H17", "length_angstrom": 1.087}
{"bond": "C6-H18", "length_angstrom": 1.090}
{"bond": "C7-H19", "length_angstrom": 1.095}
{"bond": "C9-H20", "length_angstrom": 1.082}
{"bond": "C10-H21", "length_angstrom": 1.082}
{"bond": "C12-H22", "length_angstrom": 1.082}
{"bond": "C13-H23", "length_angstrom": 1.083}

{"angle": "O1-C2-C3", "value_degrees": 125.3}
{"angle": "O1-C2-C7", "value_degrees": 126.3}
{"angle": "C3-C2-C7", "value_degrees": 108.3}
{"angle": "C2-C3-Cl4", "value_degrees": 106.1}
{"angle": "C2-C3-C5", "value_degrees": 104.0}
{"angle": "Cl4-C3-C5", "value_degrees": 110.6}
{"angle": "C3-C5-C6", "value_degrees": 103.8}
{"angle": "C5-C6-C7", "value_degrees": 104.0}
{"angle": "C6-C7-C8", "value_degrees": 115.7}
{"angle": "C6-C7-C2", "value_degrees": 104.1}
{"angle": "C8-C7-C2", "value_degrees": 113.7}
{"angle": "C7-C8-C9", "value_degrees": 121.5}
{"angle": "C7-C8-C13", "value_degrees": 121.1}
{"angle": "C9-C8-C13", "value_degrees": 117.4}

### C=C(C)C[C@](O)(C#N)C(=O)O

{"bond": "C1=C2", "length_angstrom": 1.335}
{"bond": "C2-C3", "length_angstrom": 1.500}
{"bond": "C2-C4", "length_angstrom": 1.508}
{"bond": "C4-C5", "length_angstrom": 1.541}
{"bond": "C5-O6", "length_angstrom": 1.397}
{"bond": "C5-C7", "length_angstrom": 1.484}
{"bond": "C7#N8", "length_angstrom": 1.156}
{"bond": "C5-C9", "length_angstrom": 1.533}
{"bond": "C9=O10", "length_angstrom": 1.201}
{"bond": "C9-O11", "length_angstrom": 1.331}
{"bond": "C1-H12", "length_angstrom": 1.081}
{"bond": "C1-H13", "length_angstrom": 1.081}
{"bond": "C3-H14", "length_angstrom": 1.088}
{"bond": "C3-H15", "length_angstrom": 1.088}
{"bond": "C3-H16", "length_angstrom": 1.092}
{"bond": "C4-H17", "length_angstrom": 1.091}
{"bond": "C4-H18", "length_angstrom": 1.089}
{"bond": "O6-H19", "length_angstrom": 0.967}
{"bond": "O11-H20", "length_angstrom": 0.966}

{"angle": "C1-C2-C3", "value_degrees": 122.2}
{"angle": "C1-C2-C4", "value_degrees": 120.2}
{"angle": "C3-C2-C4", "value_degrees": 117.5}
{"angle": "C2-C4-C5", "value_degrees": 113.1}
{"angle": "C4-C5-O6", "value_degrees": 110.7}
{"angle": "C4-C5-C7", "value_degrees": 108.6}
{"angle": "C4-C5-C9", "value_degrees": 111.1}
{"angle": "O6-C5-C7", "value_degrees": 110.0}
{"angle": "O6-C5-C9", "value_degrees": 108.6}
{"angle": "C7-C5-C9", "value_degrees": 107.8}
{"angle": "C5-C7-N8", "value_degrees": 178.9}
{"angle": "C5-C9-O10", "value_degrees": 122.0}
{"angle": "C5-C9-O11", "value_degrees": 112.9}
{"angle": "O10-C9-O11", "value_degrees": 125.1}

### O=S(=O)(N[C@H]1CN[C@H]2CCCC[C@H]2C1)c1cccnc1

{"bond": "O1=S2", "length_angstrom": 1.428}
{"bond": "S2=O3", "length_angstrom": 1.426}
{"bond": "S2-N4", "length_angstrom": 1.608}
{"bond": "N4-C5", "length_angstrom": 1.461}
{"bond": "C5-C6", "length_angstrom": 1.522}
{"bond": "C6-N7", "length_angstrom": 1.458}
{"bond": "N7-C8", "length_angstrom": 1.465}
{"bond": "C8-C9", "length_angstrom": 1.524}
{"bond": "C9-C10", "length_angstrom": 1.524}
{"bond": "C10-C11", "length_angstrom": 1.524}
{"bond": "C11-C12", "length_angstrom": 1.523}
{"bond": "C12-C13", "length_angstrom": 1.530}
{"bond": "C13-C14", "length_angstrom": 1.534}
{"bond": "S2-C15", "length_angstrom": 1.767}
{"bond": "C15:C16", "length_angstrom": 1.388}
{"bond": "C16:C17", "length_angstrom": 1.388}
{"bond": "C17:C18", "length_angstrom": 1.390}
{"bond": "C18:N19", "length_angstrom": 1.337}
{"bond": "N19:C20", "length_angstrom": 1.332}
{"bond": "C14-C5", "length_angstrom": 1.534}
{"bond": "C20:C15", "length_angstrom": 1.393}
{"bond": "C13-C8", "length_angstrom": 1.534}
{"bond": "N4-H21", "length_angstrom": 1.009}
{"bond": "C5-H22", "length_angstrom": 1.089}
{"bond": "C6-H23", "length_angstrom": 1.089}
{"bond": "C6-H24", "length_angstrom": 1.100}
{"bond": "N7-H25", "length_angstrom": 1.012}
{"bond": "C8-H26", "length_angstrom": 1.103}
{"bond": "C9-H27", "length_angstrom": 1.093}
{"bond": "C9-H28", "length_angstrom": 1.093}
{"bond": "C10-H29", "length_angstrom": 1.091}
{"bond": "C10-H30", "length_angstrom": 1.092}
{"bond": "C11-H31", "length_angstrom": 1.095}
{"bond": "C11-H32", "length_angstrom": 1.091}
{"bond": "C12-H33", "length_angstrom": 1.090}
{"bond": "C12-H34", "length_angstrom": 1.093}
{"bond": "C13-H35", "length_angstrom": 1.096}
{"bond": "C14-H36", "length_angstrom": 1.091}
{"bond": "C14-H37", "length_angstrom": 1.094}
{"bond": "C16-H38", "length_angstrom": 1.081}
{"bond": "C17-H39", "length_angstrom": 1.080}
{"bond": "C18-H40", "length_angstrom": 1.082}
{"bond": "C20-H41", "length_angstrom": 1.082}

{"angle": "O1-S2-O3", "value_degrees": 122.7}
{"angle": "O1-S2-N4", "value_degrees": 107.0}
{"angle": "O1-S2-C15", "value_degrees": 106.4}
{"angle": "O3-S2-N4", "value_degrees": 106.3}
{"angle": "O3-S2-C15", "value_degrees": 106.1}
{"angle": "N4-S2-C15", "value_degrees": 107.6}
{"angle": "S2-N4-C5", "value_degrees": 125.2}
{"angle": "N4-C5-C6", "value_degrees": 106.2}
{"angle": "N4-C5-C14", "value_degrees": 115.7}
{"angle": "C6-C5-C14", "value_degrees": 109.3}
{"angle": "C5-C6-N7", "value_degrees": 108.0}
{"angle": "C6-N7-C8", "value_degrees": 110.4}
{"angle": "N7-C8-C9", "value_degrees": 111.1}
{"angle": "N7-C8-C13", "value_degrees": 108.8}

### O=S(=O)(N[C@H]1CN[C@H]2CCCC[C@@H]2C1)c1cccnc1

{"bond": "O1=S2", "length_angstrom": 1.429}
{"bond": "S2=O3", "length_angstrom": 1.428}
{"bond": "S2-N4", "length_angstrom": 1.637}
{"bond": "N4-C5", "length_angstrom": 1.474}
{"bond": "C5-C6", "length_angstrom": 1.531}
{"bond": "C6-N7", "length_angstrom": 1.454}
{"bond": "N7-C8", "length_angstrom": 1.462}
{"bond": "C8-C9", "length_angstrom": 1.519}
{"bond": "C9-C10", "length_angstrom": 1.526}
{"bond": "C10-C11", "length_angstrom": 1.526}
{"bond": "C11-C12", "length_angstrom": 1.525}
{"bond": "C12-C13", "length_angstrom": 1.524}
{"bond": "C13-C14", "length_angstrom": 1.523}
{"bond": "S2-C15", "length_angstrom": 1.762}
{"bond": "C15:C16", "length_angstrom": 1.391}
{"bond": "C16:C17", "length_angstrom": 1.384}
{"bond": "C17:C18", "length_angstrom": 1.394}
{"bond": "C18:N19", "length_angstrom": 1.333}
{"bond": "N19:C20", "length_angstrom": 1.336}
{"bond": "C14-C5", "length_angstrom": 1.525}
{"bond": "C20:C15", "length_angstrom": 1.389}
{"bond": "C13-C8", "length_angstrom": 1.531}
{"bond": "N4-H21", "length_angstrom": 1.012}
{"bond": "C5-H22", "length_angstrom": 1.093}
{"bond": "C6-H23", "length_angstrom": 1.092}
{"bond": "C6-H24", "length_angstrom": 1.093}
{"bond": "N7-H25", "length_angstrom": 1.014}
{"bond": "C8-H26", "length_angstrom": 1.099}
{"bond": "C9-H27", "length_angstrom": 1.096}
{"bond": "C9-H28", "length_angstrom": 1.090}
{"bond": "C10-H29", "length_angstrom": 1.091}
{"bond": "C10-H30", "length_angstrom": 1.094}
{"bond": "C11-H31", "length_angstrom": 1.091}
{"bond": "C11-H32", "length_angstrom": 1.095}
{"bond": "C12-H33", "length_angstrom": 1.096}
{"bond": "C12-H34", "length_angstrom": 1.093}
{"bond": "C13-H35", "length_angstrom": 1.097}
{"bond": "C14-H36", "length_angstrom": 1.090}
{"bond": "C14-H37", "length_angstrom": 1.095}
{"bond": "C16-H38", "length_angstrom": 1.081}
{"bond": "C17-H39", "length_angstrom": 1.080}
{"bond": "C18-H40", "length_angstrom": 1.082}
{"bond": "C20-H41", "length_angstrom": 1.082}

{"angle": "O1-S2-O3", "value_degrees": 121.7}
{"angle": "O1-S2-N4", "value_degrees": 105.2}
{"angle": "O1-S2-C15", "value_degrees": 107.6}
{"angle": "O3-S2-N4", "value_degrees": 110.6}
{"angle": "O3-S2-C15", "value_degrees": 107.1}
{"angle": "N4-S2-C15", "value_degrees": 103.2}
{"angle": "S2-N4-C5", "value_degrees": 121.7}
{"angle": "N4-C5-C6", "value_degrees": 107.0}
{"angle": "N4-C5-C14", "value_degrees": 111.7}
{"angle": "C6-C5-C14", "value_degrees": 109.2}
{"angle": "C5-C6-N7", "value_degrees": 114.7}
{"angle": "C6-N7-C8", "value_degrees": 112.3}
{"angle": "N7-C8-C9", "value_degrees": 110.1}
{"angle": "N7-C8-C13", "value_degrees": 112.9}